Proton affinities (calculated, gas phase, 298.15 K, from a machine-learned potential, ±0.02 eV)

CSC=CCC(=O)O:

ion formed: atom; proton affinity (eV)
C[SH+]C=CCC(=O)O: S; 8.669
CSC=CCC(O)=[OH+]: O; 8.536

C#Cc1cc2ccccc2cn1:

C#Cc1cc2ccccc2c[nH+]1: N; 9.884

CC(C)(C)CC(N)CCc1ccccc1:

CC(C)(C)CC([NH3+])CCc1ccccc1: N; 10.111

N#CCc1ccc(CO)s1:

[NH+]#CCc1ccc(CO)s1: N; 8.290